**Calculated reaction thermochemistry (gas phase, 298.15 K, ±0.6 kcal/mol)**

reaction: type; reaction enthalpy (kcal/mol); ΔG (kcal/mol)
Cc1ccnc(C#N)c1 + ClCl → Cc1cc(Cl)nc(C#N)c1 + Cl: chlorination of the aromatic ring; -29.7; -29.2
Cc1ccnc(CO)c1 + ClCl → OCc1cc(CCl)ccn1 + Cl: chlorination of a saturated carbon; -25.6; -24.7